Bonds broken and formed (computed, gas phase, 298.15 K, bond dissociation enthalpies in kcal/mol, machine-learned potential, ±0.6 kcal/mol):

CC(C)c1ccc(C(=O)O)nc1 + methane, C -> Cc1ccc(C(=O)O)nc1 + propane, CCC; broken C-C in CC(C)c1ccc(C(=O)O)nc1 103.1, C-H in methane, C 104.7; formed C-C in Cc1ccc(C(=O)O)nc1 105.3, C-H in propane, CCC 98.4; ΔH 207.8 - 203.7 = 4.1 kcal/mol

CC(C)c1ccc(C(C)(C)C)cn1 + hydrogen peroxide, OO -> methanol, CO + CC(O)c1ccc(C(C)(C)C)cn1; broken C-C in CC(C)c1ccc(C(C)(C)C)cn1 77.1, O-O in hydrogen peroxide, OO 50.1; formed C-O in methanol, CO 91.8, C-O in CC(O)c1ccc(C(C)(C)C)cn1 85.4; ΔH 127.2 - 177.2 = -50.0 kcal/mol

CC(C)c1ccc(C=O)nc1 + chlorine, ClCl -> CC(Cl)c1ccc(C=O)nc1 + chloromethane, CCl; broken C-C in CC(C)c1ccc(C=O)nc1 75.7, Cl-Cl in chlorine, ClCl 57.8; formed C-Cl in CC(Cl)c1ccc(C=O)nc1 70.4, C-Cl in chloromethane, CCl 83.6; ΔH 133.5 - 154.0 = -20.5 kcal/mol

CC(C)c1ccc(CN)nc1 + hydrogen chloride, Cl -> CC(CCl)c1ccc(CN)nc1 + hydrogen, [H][H]; broken C-H in CC(C)c1ccc(CN)nc1 101.6, Cl-H in hydrogen chloride, Cl 103.0; formed C-Cl in CC(CCl)c1ccc(CN)nc1 84.6, H-H in hydrogen, [H][H] 104.1; ΔH 204.6 - 188.7 = 15.9 kcal/mol